Electron affinities of radicals, computed (gas phase, 298.15 K, ±3 kJ/mol):

radical	anion	electron affinity (kJ/mol)
[CH2]C(=O)C1(F)SCC(N(C)C(F)F)C1C#Cn1cnnc1OC	[CH2-]C(=O)C1(F)SCC(N(C)C(F)F)C1C#Cn1cnnc1OC	261.8